Deprotonation enthalpies, calculated (gas phase, 298.15 K, from a machine-learned potential, ±0.5 kcal/mol)

**C=CC1CCCCC1N**

ion formed: atom, deprotonation enthalpy (kcal/mol)
- C=CC1CCCCC1[NH-]: N, 392.0

**C=CC1CCCCC1O**

- C=CC1CCCCC1[O-]: O, 372.5